Calculated bonds broken and formed (gas phase, 298.15 K, bond dissociation enthalpies in kJ/mol, ±2 kJ/mol)

CC(C)C1CC1C=CC#N + CCl -> C + CC(CCl)C1CC1C=CC#N
Broken: H-C in CC(C)C1CC1C=CC#N 431.8, C-Cl in CCl 349.7
Formed: H-C in C 438.0, C-Cl in CC(CCl)C1CC1C=CC#N 362.8
ΔH = 781.5 - 800.8 = -19.3 kJ/mol

CC(C)C=CC1CC1CF + S -> CC(C)C=CC1CC1S + CF
Broken: C-C in CC(C)C=CC1CC1CF 426.7, S-H in S 380.5
Formed: C-S in CC(C)C=CC1CC1S 351.8, C-H in CF 422.7
ΔH = 807.2 - 774.5 = 32.7 kJ/mol

COC=CC1CC1CC#N + O -> COC=CC1CC1CO + C#N
Broken: C-C in COC=CC1CC1CC#N 494.4, O-H in O 496.4
Formed: C-O in COC=CC1CC1CO 384.7, C-H in C#N 528.3
ΔH = 990.8 - 913.0 = 77.8 kJ/mol

COC=CC1CC1CF + C -> CC=CC1CC1CF + CO
Broken: C-O in COC=CC1CC1CF 423.2, C-H in C 438.0
Formed: C-C in CC=CC1CC1CF 427.1, O-H in CO 438.1
ΔH = 861.2 - 865.2 = -4.0 kJ/mol